# Computed reaction enthalpies from bond strengths (gas phase, 298.15 K, bond dissociation enthalpies in kcal/mol, from a machine-learned potential, ±0.5 kcal/mol)

O=C(C=CO)CC(F)F + ammonia, N -> hydroxylamine, NO + C=CC(=O)CC(F)F: ΔH 52.2 kcal/mol
  broken: O-C in O=C(C=CO)CC(F)F 119.2, N-H in ammonia, N 107.2
  formed: O-N in hydroxylamine, NO 63.6, C-H in C=CC(=O)CC(F)F 110.6